Computed reaction energies (gas phase, 298.15 K, ±0.6 kcal/mol)

reaction: type, reaction enthalpy (kcal/mol), ΔG (kcal/mol)
N#CCCN=C[SiH3] + O = NC(=O)CCN=C[SiH3]: addition of water to the C≡N bond, -18.7, -7.0
N#CCCN=C[SiH3] + ClCl = N#CC(Cl)CN=C[SiH3] + Cl: chlorination of a saturated carbon, -23.4, -22.9
C=C(C)C(C)(C)CC + C = C=C(C)C(C)C + CCC: exchange of groups with methane, 3.6, 1.1
C=C(C)C(C)(C)CC + O = CCC(C)(C)C(C)CO: addition of water to the C=C bond, -4.6, 6.7
Oc1nc(Br)co1 + O[N+](=O)[O-] = O=[N+]([O-])c1oc(O)nc1Br + O: nitration of the aromatic ring with nitric acid, -20.6, -19.4
Oc1nc(Br)co1 + ClCl = Oc1nc(Br)c(Cl)o1 + Cl: chlorination of the aromatic ring, -24.4, -24.0
OC1CNC(O)C1 = O=C1CC(O)CN1 + [H][H]: loss of hydrogen from the alcohol, 0.5, -8.5
OC1CNC(O)C1 = OC1CC=CN1 + O: loss of water, 6.5, -4.9
CC1(CCO)OCCO1 + C = CC1(C)OCCO1 + CCO: exchange of groups with methane, 4.1, 1.5
CC1(CCO)OCCO1 = CC1(CC=O)OCCO1 + [H][H]: loss of hydrogen from the alcohol, 19.5, 9.7
OCCC1OC1B(O)O + O = OCCC(O)C(O)B(O)O: opening of the epoxide with water, -23.1, -11.5
OCCC1OC1B(O)O + ClCl = OCCC1OC1(Cl)B(O)O + Cl: chlorination of a saturated carbon, -31.5, -30.2
NC=CC=CC1CCC1 + [H][H] = CCC(C)C=CC=CN: opening of the four-membered ring with hydrogen, -34.8, -27.5
NC=CC=CC1CCC1 + BrBr = NC=CC(Br)C(Br)C1CCC1: addition of bromine to the C=C bond, -27.2, -15.2
CC(C)c1cnc(N)s1 + ClCl = CC(CCl)c1cnc(N)s1 + Cl: chlorination of a saturated carbon, -28.5, -28.1
CC(C)c1cnc(N)s1 + C = CCC + Cc1cnc(N)s1: exchange of groups with methane, 4.4, 2.5